# Computed geometry (gas phase, Å, at the energy minimum)

32
C11H16N2O2S
H 1.186 -0.303 -0.682
H 0.307 -0.071 -4.309
C 0.551 0.537 3.985
N 1.659 -0.352 -2.685
C 1.589 -0.304 3.989
C -2.449 0.976 0.959
H -1.468 2.266 3.932
C -2.447 1.785 2.086
H 2.030 -0.065 -4.713
C 1.647 -1.805 -2.756
H 2.358 -2.125 -3.517
H 2.275 -0.324 4.822
H -3.220 2.529 2.216
C -1.459 1.633 3.054
H 0.658 -2.206 -3.005
H 0.987 1.230 -1.549
H 0.417 1.201 4.831
O -2.738 -1.103 -1.116
C 0.851 0.151 -1.613
H -3.220 1.059 0.206
C -1.447 0.016 0.824
H 1.948 -2.221 -1.797
H -1.167 0.585 -2.169
H 1.781 -0.991 3.178
S -1.402 -0.988 -0.630
N -0.593 -0.128 -1.747
H 1.326 1.325 -3.885
O -0.599 -2.127 -0.324
C -0.467 -0.150 1.791
C 1.302 0.238 -3.963
H 0.265 -0.934 1.661
C -0.459 0.667 2.926

Structure: C=Cc1cccc(S(=O)(=O)NCN(C)C)c1

31
C11H14N2O3S
C 1.184 1.457 -1.804
H 1.173 1.321 3.247
C -1.494 -1.176 -2.313
H -0.362 -1.656 -4.043
C 0.520 0.487 3.013
O -0.533 -1.815 2.047
C 0.461 0.419 -2.372
H 2.071 1.827 -2.298
C -0.378 1.549 0.006
N 1.157 -0.332 2.002
S -0.901 2.220 1.557
N -0.782 1.013 2.645
H -1.484 0.295 2.520
H 0.800 -0.012 -3.303
C 1.190 -2.184 0.422
H -1.871 -2.669 -3.742
C 0.773 2.030 -0.601
H 1.321 2.839 -0.141
H 1.882 0.071 1.436
C -0.702 -0.069 -1.761
H 1.864 -1.548 -0.150
H 1.761 -3.009 0.846
C -1.223 -1.866 -3.424
O 0.064 3.204 1.929
O -2.291 2.514 1.451
H -2.373 -1.441 -1.737
H 0.429 -2.594 -0.235
H -2.018 0.164 -0.080
C -1.118 0.519 -0.567
C 0.515 -1.442 1.544
H 0.366 -0.116 3.904

Structure: C=Cc1cccc(S(=O)(=O)NCNC(C)=O)c1